Calculated isomers of C9H11BO2S (isolated molecules, 298.15 K, ±1 kJ/mol)

isomer	relative enthalpy (kJ/mol)
OB(O)/C(=C/c1cccs1)C1CC1	0
OB(O)/C(=C\c1cccs1)C1CC1	11